## Reaction enthalpies from bond strengths (calculated, gas phase, 298.15 K, bond dissociation enthalpies in kcal/mol, from a machine-learned potential, ±0.5 kcal/mol)

CC(C)(C)CC(=O)Nc1cccc(C#N)c1 + hydrogen sulfide, S -> CC(C)(C)S + CC(=O)Nc1cccc(C#N)c1; broken C-C in CC(C)(C)CC(=O)Nc1cccc(C#N)c1 83.1, S-H in hydrogen sulfide, S 90.9; formed C-S in CC(C)(C)S 73.0, C-H in CC(=O)Nc1cccc(C#N)c1 98.0; ΔH 174.0 - 171.0 = 3.0 kcal/mol

NC=CCCc1ccccc1 + ammonia, N -> NCCc1ccccc1 + C=CN; broken C-C in NC=CCCc1ccccc1 103.8, N-H in ammonia, N 107.2; formed C-N in NCCc1ccccc1 86.8, C-H in C=CN 112.8; ΔH 211.0 - 199.6 = 11.4 kcal/mol

C=CC(F)F + chlorine, ClCl -> hydrogen chloride, Cl + C=C(Cl)C(F)F; broken H-C in C=CC(F)F 112.2, Cl-Cl in chlorine, ClCl 57.8; formed H-Cl in hydrogen chloride, Cl 103.0, C-Cl in C=C(Cl)C(F)F 94.4; ΔH 170.0 - 197.4 = -27.4 kcal/mol